## Reaction thermochemistry (computed, gas phase, 298.15 K, from a machine-learned potential, ±0.7 kcal/mol)

reaction	type	heat of reaction (kcal/mol)
CN(C)C1CN(F)CCO1 + ClCl -> CN(C)C1CN(F)C(Cl)CO1 + Cl	chlorination of a saturated carbon	-28.7
CN(C)C1CN(F)CCO1 + ClCl -> CN(C)C1CN(F)CC(Cl)O1 + Cl	chlorination of a saturated carbon	-30.1
CN(C)C1CN(N(C)C)CCO1 + ClCl -> CN(C)C1CN(N(C)C)CC(Cl)O1 + Cl	chlorination of a saturated carbon	-32.8
CN(C)C1CN(N(C)C)CCO1 + ClCl -> CN(C)C1CN(N(C)CCl)CCO1 + Cl	chlorination of a saturated carbon	-31.3
CN(C)C1CN(N)CCO1 + ClCl -> CN(C)C1OCCN(N)C1Cl + Cl	chlorination of a saturated carbon	-31.9
CN(C)C1CN(N)CCO1 + ClCl -> CN(CCl)C1CN(N)CCO1 + Cl	chlorination of a saturated carbon	-29.5
CN(C)C1CN(S)CCO1 + ClCl -> CN(C)C1CN(S)CC(Cl)O1 + Cl	chlorination of a saturated carbon	-32.4
CN(C)C1CN(S)CCO1 + ClCl -> CN(C)C1OCCN(S)C1Cl + Cl	chlorination of a saturated carbon	-30.2
CN(C)C1CN([N+](=O)[O-])CCO1 + ClCl -> CN(C)C1CN([N+](=O)[O-])C(Cl)CO1 + Cl	chlorination of a saturated carbon	-30.5
CN(C)C1CN([N+](=O)[O-])CCO1 + ClCl -> CN(C)C1OCCN([N+](=O)[O-])C1Cl + Cl	chlorination of a saturated carbon	-28.2
CN(C)C1CNCCO1 + ClCl -> CN(CCl)C1CNCCO1 + Cl	chlorination of a saturated carbon	-33.5
CN(C)C1CNCCO1 + ClCl -> CN(C)C1CNC(Cl)CO1 + Cl	chlorination of a saturated carbon	-31.2
CN(C)N1CCOC(Br)C1 + ClCl -> CN(C)N1CC(Cl)OC(Br)C1 + Cl	chlorination of a saturated carbon	-29.2
CN(C)N1CCOC(Br)C1 + ClCl -> CN(C)N1CCOC(Br)C1Cl + Cl	chlorination of a saturated carbon	-33.9
CN(C)N1CCOC(Br)C1 + Cl -> CN(C)N1CCOC(Cl)C1 + Br	exchange of bromine for chlorine	1.8
CN(C)N1CCOC(Br)C1 -> CN(C)N1C=COCC1 + Br	loss of hydrogen bromide	14.6
CN(C)N1CCOC(C(=O)O)C1 + ClCl -> CN(C)N1CCOC(Cl)(C(=O)O)C1 + Cl	chlorination of a saturated carbon	-28.0
CN(C)N1CCOC(C(=O)O)C1 -> CN(C)N1CCOCC1 + O=C=O	loss of carbon dioxide	-5.7
CN(C)N1CCOC(C(=O)O)C1 + C -> CC1CN(N(C)C)CCO1 + O=CO	exchange of groups with methane	6.0
CN(C)N1CCOC(C(=O)O)C1 + CN -> CNC(=O)C1CN(N(C)C)CCO1 + O	condensation of the acid with methylamine	-10.1
CN(C)N1CCOC(C(F)(F)F)C1 + ClCl -> CN(C)N1CC(C(F)(F)F)OCC1Cl + Cl	chlorination of a saturated carbon	-31.4
CN(C)N1CCOC(C(F)(F)F)C1 + C -> CC1CN(N(C)C)CCO1 + FC(F)F	exchange of groups with methane	4.5
CN(C)N1CCOC(C(F)(F)F)C1 + ClCl -> CN(CCl)N1CCOC(C(F)(F)F)C1 + Cl	chlorination of a saturated carbon	-33.6
CN(C)N1CCOC(CO)C1 + C -> CC1CN(N(C)C)CCO1 + CO	exchange of groups with methane	6.2
CN(C)N1CCOC(CO)C1 -> C=C1CN(N(C)C)CCO1 + O	loss of water	9.2
CN(C)N1CCOC(CO)C1 + ClCl -> CN(CCl)N1CCOC(CO)C1 + Cl	chlorination of a saturated carbon	-32.7
CN(C)N1CCOC(CO)C1 + ClCl -> CN(C)N1CC(Cl)OC(CO)C1 + Cl	chlorination of a saturated carbon	-32.2
CN(C)N1CCOC(Cc2ccccc2)C1 + ClCl -> CN(C)N1CCOC(Cc2ccc(Cl)cc2)C1 + Cl	chlorination of the aromatic ring	-29.8
CN(C)N1CCOC(Cc2ccccc2)C1 + O[N+](=O)[O-] -> CN(C)N1CCOC(Cc2ccccc2[N+](=O)[O-])C1 + O	nitration of the aromatic ring with nitric acid	-26.8
CN(C)N1CCOC(Cc2ccccc2)C1 + ClCl -> CN(C)N1CCOC(Cl)(Cc2ccccc2)C1 + Cl	chlorination of a saturated carbon	-33.7
CN(C)N1CCOC(Cc2ccccc2)C1 + O[N+](=O)[O-] -> CN(C)N1CCOC(Cc2ccc([N+](=O)[O-])cc2)C1 + O	nitration of the aromatic ring with nitric acid	-31.2